Calculated effects of one substituent (gas phase, 298.15 K, from a machine-learned potential, ±0.02 eV)

Bond dissociation enthalpy:

substituent  molecule              product                      bond dissociation enthalpy (eV)
tert-butyl   C#CCC(=C=O)CC(C)(C)C  C#CC[C]=C=O + [CH2]C(C)(C)C  3.985
4-pyridyl    C#CCC(=C=O)Cc1ccncc1  C#CC[C]=C=O + [CH2]c1ccncc1  3.507
H            C#CCC(C)=C=O          C#CC[C]=C=O + [CH3]          3.979
carbamoyl    C#CCC(=C=O)CC(N)=O    C#CC[C]=C=O + [CH2]C(N)=O    3.822
amino        C#CCC(=C=O)CN         C#CC[C]=C=O + [CH2]N         3.692

substituent     molecule                    product                              bond dissociation enthalpy (eV)
H               COC(=O)OCC(C)=O             COC([O])=O + [CH2]C(C)=O             3.559
dimethylamino   CC(=O)COC(=O)OCN(C)C        [CH2]C(C)=O + CN(C)COC([O])=O        3.516
trimethylsilyl  CC(=O)COC(=O)OC[Si](C)(C)C  [CH2]C(C)=O + C[Si](C)(C)COC([O])=O  3.557
phenyl          CC(=O)COC(=O)OCc1ccccc1     [CH2]C(C)=O + [O]C(=O)OCc1ccccc1     3.590
methyl          CCOC(=O)OCC(C)=O            CCOC([O])=O + [CH2]C(C)=O            3.556

Deprotonation enthalpy:

substituent       molecule                 product                      deprotonation enthalpy (eV)
chloro            O=C=C(Cl)CC(=O)O         O=C=C(Cl)[CH-]C(=O)O         14.912
H                 O=C=CCC(=O)O             O=C=C[CH-]C(=O)O             15.481
mercapto          O=C=C(S)CC(=O)O          O=C=C(S)[CH-]C(=O)O          15.233
dihydroxyboryl    O=C=C(CC(=O)O)B(O)O      O=C=C([CH-]C(=O)O)B(O)O      14.893
trifluoromethoxy  O=C=C(CC(=O)O)OC(F)(F)F  O=C=C([CH-]C(=O)O)OC(F)(F)F  14.762